**Isomers, calculated (isolated molecules, 298.15 K)**

C9H11FOS (±0.02 eV)

isomer: enthalpy above the lowest of these (eV)
Cc1c(O)cccc1S[C@@H](C)F: 0.000
CS[C@@H](O)Cc1ccc(F)cc1: 0.192
O=CC[C@@H](CCF)c1cccs1: 0.612
CS[C@@H](F)COc1ccccc1: 0.687
CO[C@@H]1CCCc2c1csc2F: 0.889

C10H17NO2 (±0.01 eV)

NC(=O)[C@@H]1CC[C@H]2OCCC[C@@H]2C1: 0.000
NC(=O)[C@@H]1CC[C@@H]2OCCC[C@H]2C1: 0.051
NC(=O)[C@@H]1CC[C@@H]2OCCC[C@@H]2C1: 0.068
NC(=O)[C@@H]1CC[C@H]2OCCC[C@H]2C1: 0.283

C7H12NP (±0.018 eV)

Cc1[nH]ccc1P(C)C: 0.000
C=CC[C@@H](C#N)P(C)C: 0.754
CP(C)[C@@H]1C[C@H]1CC#N: 0.966
CC#CC/N=C/P(C)C: 2.370

C11H12O3 (±0.01 eV)

C/C(O)=C/C(=O)COc1ccccc1: 0.000
C/C(O)=C\C(=O)COc1ccccc1: 0.417

C8H15NO3 (±0.01 eV)

C1COCO[C@@H]2COCN[C@@H]2C1: 0.000
C1COCO[C@@H]2COCN[C@H]2C1: 0.032

C6H12N2O2 (±0.009 eV)

CN(/C=C/CO)CC(N)=O: 0.000
CN(/C=C\CO)CC(N)=O: 0.106

C10H13N2OP (±0.01 eV)

CP(C)[C@@H]1C(=O)N[C@H]1c1ccncc1: 0.000
CP(C)[C@@H]1C(=O)N[C@@H]1c1ccncc1: 0.045

C17H24ClNO2 (±0.013 eV)

CCO[C@@H]1CCC[C@H](NC(=O)c2ccc(Cl)c(C)c2)CC1: 0.000
CCO[C@@H]1CCC[C@@H](NC(=O)c2ccc(Cl)c(C)c2)CC1: 0.007